Interaction energies (calculated, isolated molecules, molecules kept rigid in the shapes that they have in contact, zero with the same shapes far apart, ±0.4 kJ/mol)

C#CCC#[N+][O-] and aniline (Nc1ccccc1), C···C

distance (Å),energy (kJ/mol)
2.90,-19
3.10,-35
3.30,-38
3.50,-36
3.70,-32
4.00,-25
4.30,-19
4.80,-12
5.30,-8
6.30,-4
7.30,-2
9.30,-1

[SiH3]N1CC1 and formaldehyde (C=O), N···C

distance (Å),energy (kJ/mol)
2.30,-11
2.50,-21
2.70,-23
2.90,-22
3.10,-19
3.40,-14
3.70,-11
4.20,-6
4.70,-4
5.70,-2
6.70,-1
8.70,0

carbon disulfide (S=C=S) and carbon disulfide (S=C=S), S···S

distance (Å),energy (kJ/mol)
3.70,-6
3.90,-9
4.10,-10
4.30,-9
4.50,-9
4.80,-7
5.10,-5
5.60,-3
6.10,-2
7.10,-1
8.10,0
10.10,0

C=C(N)C1CC1 and dimethyl sulfide (CSC), H···S

distance (Å),energy (kJ/mol)
2.20,-10
2.40,-20
2.60,-22
2.80,-21
3.00,-18
3.30,-14
3.60,-10
4.10,-6
4.60,-4
5.60,-2
6.60,-1
8.60,0

NCCN=O and pyridine (c1ccncc1), C···C

distance (Å),energy (kJ/mol)
3.09,-11
3.29,-21
3.49,-24
3.69,-22
3.89,-20
4.19,-15
4.49,-12
4.99,-7
5.49,-5
6.49,-2
7.49,-1
9.49,-1

guanidinium (NC(N)=[NH2+]) and dimethyl ether (COC), H···O

distance (Å),energy (kJ/mol)
1.52,-64
1.72,-84
1.92,-88
2.12,-86
2.32,-79
2.62,-68
2.92,-56
3.42,-41
3.92,-30
4.92,-18
5.92,-11
7.92,-6